**Conformers (computed, isolated molecules, atoms numbered as in the SMILES, hydrogens last, ±0.004 eV)**

**NC[C@H](CC=O)[N+](=O)[O-]**

conformer	shape	ΔE (eV)
1	H10-N1-C2-C3 82°; N1-C2-C3-C4 53°; C2-C3-C4-C5 74°; C3-C4-C5-O6 3°; C2-C3-N7-O8 180°	0.000
2	H10-N1-C2-C3 -174°; N1-C2-C3-C4 53°; C2-C3-C4-C5 175°; C3-C4-C5-O6 -4°; C2-C3-N7-O8 -77°	0.045
3	H10-N1-C2-C3 -79°; N1-C2-C3-C4 -66°; C2-C3-C4-C5 174°; C3-C4-C5-O6 -4°; C2-C3-N7-O8 -81°	0.053
4	H10-N1-C2-C3 -60°; N1-C2-C3-C4 -176°; C2-C3-C4-C5 179°; C3-C4-C5-O6 -5°; C2-C3-N7-O8 88°	0.056
5	H10-N1-C2-C3 -59°; N1-C2-C3-C4 60°; C2-C3-C4-C5 175°; C3-C4-C5-O6 -7°; C2-C3-N7-O8 -75°	0.065

**NC[C@H](CC=O)c1ccc([N+](=O)[O-])cc1**

conformer	shape	ΔE (eV)
1	H16-N1-C2-C3 78°; N1-C2-C3-C4 62°; C2-C3-C4-C5 76°; C3-C4-C5-O6 1°; C2-C3-C7-C8 -90°	0.000
2	H16-N1-C2-C3 176°; N1-C2-C3-C4 -49°; C2-C3-C4-C5 80°; C3-C4-C5-O6 34°; C2-C3-C7-C8 72°	0.018
3	H16-N1-C2-C3 77°; N1-C2-C3-C4 61°; C2-C3-C4-C5 169°; C3-C4-C5-O6 -7°; C2-C3-C7-C8 -99°	0.037
4	H16-N1-C2-C3 -56°; N1-C2-C3-C4 -176°; C2-C3-C4-C5 74°; C3-C4-C5-O6 6°; C2-C3-C7-C8 60°	0.047

**NC[C@H](CCC(=O)O)C1CC1**

conformer	shape	ΔE (eV)
1	H12-N1-C2-C3 -63°; N1-C2-C3-C4 65°; C2-C3-C4-C5 60°; C3-C4-C5-C6 -88°; C4-C5-C6-O7 -20°; hydrogen bond N1-H···O7 2.23 Å	0.000
2	H12-N1-C2-C3 -171°; N1-C2-C3-C4 57°; C2-C3-C4-C5 54°; C3-C4-C5-C6 55°; C4-C5-C6-O7 -111°	0.008
3	H12-N1-C2-C3 -79°; N1-C2-C3-C4 60°; C2-C3-C4-C5 174°; C3-C4-C5-C6 -66°; C4-C5-C6-O7 -17°	0.013
4	H12-N1-C2-C3 -63°; N1-C2-C3-C4 -50°; C2-C3-C4-C5 -55°; C3-C4-C5-C6 -175°; C4-C5-C6-O7 1°	0.038
5	H12-N1-C2-C3 -65°; N1-C2-C3-C4 -174°; C2-C3-C4-C5 59°; C3-C4-C5-C6 -87°; C4-C5-C6-O7 -22°	0.039

**NC[C@H](CCC(=O)O)C1CCC1**

conformer	shape	ΔE (eV)
1	H13-N1-C2-C3 -77°; N1-C2-C3-C4 -91°; C2-C3-C4-C5 55°; C3-C4-C5-C6 67°; C4-C5-C6-O7 90°; hydrogen bond O8-H···N1 1.80 Å	0.000
2	H13-N1-C2-C3 60°; N1-C2-C3-C4 59°; C2-C3-C4-C5 60°; C3-C4-C5-C6 66°; C4-C5-C6-O7 18°	0.016
3	H13-N1-C2-C3 74°; N1-C2-C3-C4 66°; C2-C3-C4-C5 -176°; C3-C4-C5-C6 -63°; C4-C5-C6-O7 -15°	0.017
4	H13-N1-C2-C3 58°; N1-C2-C3-C4 64°; C2-C3-C4-C5 168°; C3-C4-C5-C6 -65°; C4-C5-C6-O7 -22°	0.042
5	H13-N1-C2-C3 -71°; N1-C2-C3-C4 -64°; C2-C3-C4-C5 168°; C3-C4-C5-C6 -173°; C4-C5-C6-O7 115°	0.067